# Isomers (calculated, gas phase, 298.15 K)

## C4H5ClF3NO (±0.009 eV)

isomer: enthalpy above the lowest of these (eV)
FC(F)(F)OC/N=C/CCl: 0.000
FC(F)(F)OC/N=C\CCl: 0.183

## C5H8N2O4 (±0.009 eV)

NC(=O)/C=N\OC(=O)CCO: 0.203
NC(=O)/C=N/OC(=O)CCO: 0.000

## C7H16N2O2 (±0.02 eV)

COCNC(=O)NCC(C)C: 0.313
CC(C)(C)COC(=O)C(N)N: 0.169
CC(=O)C[C@](N)(O)CN(C)C: 0.846
CC(C)(C)N[C@H](CN)C(=O)O: 0.000
CN(C)CC[C@H](O)CC(N)=O: 0.330
CC(=O)O[C@H](CCN)N(C)C: 0.692
CC(C)COC(=O)NCCN: 0.000
CC(=O)OC[C@H](CN)N(C)C: 0.977

## C5H8F3NO (±0.009 eV)

N[C@H]1C[C@@H](C(F)(F)F)CO1: 0.039
N[C@H]1C[C@H](C(F)(F)F)CO1: 0.000